## Calculated reaction energies (isolated molecules, 298.15 K, machine-learned potential, ±3 kJ/mol)

| reaction | ΔH (kJ/mol) | ΔG (kJ/mol) | log10 K |
| --- | --- | --- | --- |
| Sc1cc2ccc(Br)cc2o1 + Cl (hydrogen chloride) → Sc1cc2ccc(Cl)cc2o1 + Br (hydrogen bromide) | 4.6 | 4.7 | -0.8 |
| Sc1cc2ccc(Br)cc2o1 + ClCl (chlorine) → Sc1cc2cc(Cl)c(Br)cc2o1 + Cl (hydrogen chloride) | -110.5 | -108.2 | 19.0 |
| Sc1cc2ccc(Br)cc2o1 + O[N+](=O)[O-] (nitric acid) → O=[N+]([O-])c1cc(Br)cc2oc(S)cc12 + O (water) | -118.6 | -112.4 | 19.7 |
| Sc1cc2ccc(Br)cc2o1 + ClCl (chlorine) → Sc1cc2ccc(Br)c(Cl)c2o1 + Cl (hydrogen chloride) | -107.5 | -105.1 | 18.4 |
| Sc1cc2ccc(Br)cc2o1 + O[N+](=O)[O-] (nitric acid) → O=[N+]([O-])c1c(S)oc2cc(Br)ccc12 + O (water) | -121.7 | -112.9 | 19.8 |